Enthalpies of homolysis (computed, isolated molecules, 298.15 K, machine-learned potential, ±2 kJ/mol)

C=CC(NC(C)=O)SC=C[N+](=O)[O-]:

| bond | radicals formed | enthalpy of homolysis (kJ/mol) |
| --- | --- | --- |
| C-H | C=CC(NC(C)=O)SC=[C][N+](=O)[O-] + [H] | 489 |
| C-H | [CH]=CC(NC(C)=O)SC=C[N+](=O)[O-] + [H] | 468 |
| C-H | C=[C]C(NC(C)=O)SC=C[N+](=O)[O-] + [H] | 458 |
| C-H | C=CC(NC(C)=O)S[C]=C[N+](=O)[O-] + [H] | 445 |
| N-H | C=CC([N]C(C)=O)SC=C[N+](=O)[O-] + [H] | 443 |
| C-H | [CH2]C(=O)NC(C=C)SC=C[N+](=O)[O-] + [H] | 412 |
| C-N | C=CC([NH])SC=C[N+](=O)[O-] + C[C]=O | 400 |
| C-C | [CH]=C + CC(=O)N[CH]SC=C[N+](=O)[O-] | 392 |
| C-S | C=CC([S])NC(C)=O + [CH]=C[N+](=O)[O-] | 382 |
| C-C | C=CC(N[C]=O)SC=C[N+](=O)[O-] + [CH3] | 376 |
| C-H | C=C[C](NC(C)=O)SC=C[N+](=O)[O-] + [H] | 349 |
| C-N | C=C[CH]SC=C[N+](=O)[O-] + CC([NH])=O | 332 |
| C-N | [CH]=CSC(C=C)NC(C)=O + O=[N+][O-] | 301 |
| C-S | C=C[CH]NC(C)=O + O=[N+]([O-])C=C[S] | 212 |

O=C(C=C[SiH3])OCc1ccc(F)cc1:

| bond | radicals formed | enthalpy of homolysis (kJ/mol) |
| --- | --- | --- |
| C-F | O=C(C=C[SiH3])OCc1cc[c]cc1 + [F] | 530 |
| C-H | O=C(C=C[SiH3])OCc1c[c]c(F)cc1 + [H] | 482 |
| C-H | O=C(C=C[SiH3])OCc1[c]cc(F)cc1 + [H] | 473 |
| C-H | O=C([C]=C[SiH3])OCc1ccc(F)cc1 + [H] | 460 |
| C-H | O=C(C=[C][SiH3])OCc1ccc(F)cc1 + [H] | 439 |
| C-C | O=[C]OCc1ccc(F)cc1 + [CH]=C[SiH3] | 430 |
| C-C | [CH2]OC(=O)C=C[SiH3] + Fc1cc[c]cc1 | 430 |
| C-O | O=[C]C=C[SiH3] + [O]Cc1ccc(F)cc1 | 423 |
| C-Si | [CH]=CC(=O)OCc1ccc(F)cc1 + [SiH3] | 414 |
| Si-H | O=C(C=C[SiH2])OCc1ccc(F)cc1 + [H] | 378 |
| C-H | O=C(C=C[SiH3])O[CH]c1ccc(F)cc1 + [H] | 363 |
| C-O | [O]C(=O)C=C[SiH3] + [CH2]c1ccc(F)cc1 | 327 |

NCC(=O)C=CC(O)Cc1ccccc1:

| bond | radicals formed | enthalpy of homolysis (kJ/mol) |
| --- | --- | --- |
| C-H | NCC(=O)C=CC(O)Cc1cc[c]cc1 + [H] | 472 |
| C-H | NCC(=O)C=CC(O)Cc1[c]cccc1 + [H] | 471 |
| C-H | NCC(=O)C=CC(O)Cc1c[c]ccc1 + [H] | 471 |
| C-H | NCC(=O)C=[C]C(O)Cc1ccccc1 + [H] | 457 |
| O-H | NCC(=O)C=CC([O])Cc1ccccc1 + [H] | 450 |
| C-H | NCC(=O)[C]=CC(O)Cc1ccccc1 + [H] | 446 |
| C-C | [CH2]C(O)C=CC(=O)CN + [c]1ccccc1 | 438 |
| N-H | [NH]CC(=O)C=CC(O)Cc1ccccc1 + [H] | 417 |
| C-C | [CH]=CC(=O)CN + O[CH]Cc1ccccc1 | 410 |
| C-C | NC[C]=O + [CH]=CC(O)Cc1ccccc1 | 405 |
| C-H | NCC(=O)C=CC(O)[CH]c1ccccc1 + [H] | 385 |
| C-N | [NH2] + [CH2]C(=O)C=CC(O)Cc1ccccc1 | 334 |
| C-O | NCC(=O)C=C[CH]Cc1ccccc1 + [OH] | 334 |
| C-C | [CH2]N + O=[C]C=CC(O)Cc1ccccc1 | 321 |
| C-H | NCC(=O)C=C[C](O)Cc1ccccc1 + [H] | 320 |
| C-H | N[CH]C(=O)C=CC(O)Cc1ccccc1 + [H] | 311 |
| C-C | NCC(=O)C=C[CH]O + [CH2]c1ccccc1 | 237 |